**Computed hydrolysis of the C(=O)-O bond with O by substituent (gas phase, 298.15 K, machine-learned potential, ±3 kJ/mol)**

substituent	molecule	product	reaction enthalpy (kJ/mol)
methoxy	COCC(=O)OC(C)CF	CC(O)CF + COCC(=O)O	8.9
carboxymethyl	CC(CF)OC(=O)CCC(=O)O	CC(O)CF + O=C(O)CCC(=O)O	11.0
acetyl	CC(=O)CC(=O)OC(C)CF	CC(=O)CC(=O)O + CC(O)CF	9.7
carboxy	CC(CF)OC(=O)CC(=O)O	CC(O)CF + O=C(O)CC(=O)O	10.2
H	CC(=O)OC(C)CF	CC(=O)O + CC(O)CF	8.1
2-thienyl	CC(CF)OC(=O)Cc1cccs1	CC(O)CF + O=C(O)Cc1cccs1	11.9
dimethylamino	CC(CF)OC(=O)CN(C)C	CC(O)CF + CN(C)CC(=O)O	3.1
2-oxopropyl	CC(=O)CCC(=O)OC(C)CF	CC(=O)CCC(=O)O + CC(O)CF	8.5